## Calculated vibrations of CN[C@@H]1CCC[C@@H](C[C@H]2C[C@H](C[N+](=O)[O-])CO2)C[C@@H]1Br, C14H25BrN2O3 (isolated molecules, harmonic)

Harmonic vibrations (cm^-1): 11, 14, 32, 36, 42, 60, 69, 100, 117, 145, 166, 179, 192, 211, 226, 248, 256, 295, 299, 319, 331, 377, 391, 437, 457, 476, 500, 509, 525, 642, 647, 680, 710, 719, 774, 787, 821, 826, 834, 853, 885, 892, 901, 935, 942, 948, 960, 978, 981, 1000, 1012, 1030, 1049, 1081, 1091, 1097, 1117, 1126, 1130, 1136, 1144, 1162, 1179, 1181, 1194, 1206, 1221, 1232, 1242, 1256, 1259, 1277, 1280, 1290, 1305, 1326, 1334, 1345, 1357, 1362, 1368, 1372, 1381, 1388, 1392, 1400, 1403, 1410, 1418, 1419, 1421, 1461, 1466, 1486, 1487, 1490, 1497, 1499, 1504, 1510, 1516, 1528, 1530, 1608, 2946, 2972, 3000, 3001, 3011, 3013, 3026, 3028, 3039, 3049, 3056, 3062, 3078, 3080, 3085, 3088, 3098, 3102, 3102, 3104, 3117, 3128, 3146, 3175, 3503
Zero-point energy: 1033 kJ/mol
Entropy at 298.15 K (vibrations below 60 cm^-1 counted as 60): 630.7 J/(mol K)
Rotational constants (GHz): 0.531, 0.117, 0.102